## Vibrations (computed, gas phase, harmonic)

### CN(/C=C/CC(=O)O)CCCO, C8H15NO3

Frequencies (harmonic, cm-1): 30, 62, 82, 101, 128, 154, 168, 217, 237, 246, 297, 310, 342, 411, 438, 448, 515, 522, 569, 619, 657, 721, 764, 786, 844, 881, 891, 940, 969, 980, 1045, 1089, 1102, 1109, 1122, 1151, 1172, 1205, 1224, 1249, 1272, 1306, 1315, 1334, 1358, 1388, 1394, 1398, 1409, 1431, 1460, 1465, 1466, 1478, 1495, 1497, 1523, 1525, 1711, 1795, 2977, 3011, 3031, 3043, 3044, 3055, 3074, 3080, 3113, 3115, 3124, 3169, 3189, 3756, 3764
Zero-point energy: 612 kJ/mol
Entropy at 298.15 K (vibrations below 60 cm^-1 counted as 60): 475.9 J/(mol K)
Rotational constants (GHz): 1.482, 0.561, 0.448

### CN(/C=C\CC(=O)O)CCCO, C8H15NO3

Frequencies (harmonic, cm-1): 52, 62, 99, 116, 134, 155, 202, 218, 228, 260, 268, 324, 348, 370, 420, 453, 516, 579, 592, 644, 731, 760, 788, 857, 892, 902, 962, 966, 983, 1003, 1023, 1049, 1078, 1104, 1119, 1162, 1164, 1188, 1223, 1258, 1271, 1302, 1307, 1332, 1334, 1362, 1395, 1415, 1423, 1445, 1462, 1483, 1486, 1497, 1505, 1516, 1521, 1532, 1700, 1828, 2971, 3000, 3028, 3032, 3044, 3047, 3079, 3096, 3101, 3106, 3135, 3144, 3146, 3192, 3828
Zero-point energy: 612 kJ/mol
Entropy at 298.15 K (vibrations below 60 cm^-1 counted as 60): 469.2 J/(mol K)
Rotational constants (GHz): 1.159, 0.747, 0.565

### CCC1=C[C@@H]1CCO, C7H12O

Frequencies (harmonic, cm-1): 60, 68, 110, 167, 175, 231, 254, 278, 383, 436, 495, 531, 664, 721, 793, 855, 898, 933, 956, 1010, 1053, 1061, 1092, 1102, 1126, 1136, 1193, 1238, 1249, 1305, 1315, 1349, 1358, 1408, 1414, 1451, 1475, 1479, 1505, 1513, 1525, 1825, 3000, 3023, 3038, 3043, 3044, 3045, 3079, 3088, 3121, 3129, 3271, 3858
Zero-point energy: 460 kJ/mol
Entropy at 298.15 K (vibrations below 60 cm^-1 counted as 60): 401.3 J/(mol K)
Rotational constants (GHz): 2.570, 1.635, 1.117

### C/C(=N/O)[C@@H]1CC[C@@H](CO)[C@H](F)c2nsnc21, C10H14FN3O2S

Frequencies (harmonic, cm-1): 42, 51, 55, 94, 119, 141, 152, 193, 203, 208, 233, 243, 271, 282, 300, 314, 365, 385, 398, 432, 448, 489, 500, 554, 565, 590, 605, 675, 729, 780, 801, 833, 854, 865, 880, 915, 951, 981, 997, 1022, 1040, 1048, 1060, 1085, 1099, 1120, 1161, 1197, 1205, 1258, 1260, 1272, 1281, 1293, 1308, 1319, 1351, 1357, 1376, 1381, 1391, 1404, 1413, 1429, 1455, 1463, 1488, 1493, 1498, 1512, 1525, 1528, 1706, 2997, 3011, 3042, 3043, 3057, 3071, 3076, 3084, 3109, 3122, 3124, 3154, 3851, 3861
Zero-point energy: 645 kJ/mol
Entropy at 298.15 K (vibrations below 60 cm^-1 counted as 60): 536.7 J/(mol K)
Rotational constants (GHz): 0.578, 0.347, 0.267